Tautomeric equilibria (computed, gas phase, 298.15 K, from a machine-learned potential, ±0.4 kcal/mol):

tautomer A          tautomer B         ΔH (A to B) (kcal/mol)  ΔG (A to B) (kcal/mol)
C=C(O)c1nc(CN)cs1   CC(=O)c1nc(CN)cs1  -9.4                    -10.3
C=C(O)c1nc(F)cs1    CC(=O)c1nc(F)cs1   -9.9                    -10.7
C=C(O)c1nc(N)cs1    CC(=O)c1nc(N)cs1   -9.7                    -10.5
C=C(O)c1nc(O)cs1    CC(=O)c1nc(O)cs1   -10.1                   -10.8
CC(=O)C1=NC(=O)CS1  CC(=O)c1nc(O)cs1   -3.5                    -3.1
C=C(O)C1=NC(=O)CS1  CC(=O)c1nc(O)cs1   -9.0                    -9.5